Computed proton affinities (gas phase, 298.15 K, ±0.5 kcal/mol):

C=CC(N)OC=CCF:

ion formed,atom,proton affinity (kcal/mol)
C=CC([NH3+])OC=CCF,N,217.0

O=C1CCC1CCO:

ion formed,atom,proton affinity (kcal/mol)
OCCC1CCC1=[OH+],O,211.6

CC(C)c1cc(Cc2ccccc2)ccn1:

ion formed,atom,proton affinity (kcal/mol)
CC(C)c1cc(Cc2ccccc2)cc[nH+]1,N,234.1

C=Cc1ccc2cccc(CO)c2c1:

ion formed,atom,proton affinity (kcal/mol)
C=Cc1ccc2cccc(C[OH2+])c2c1,O,194.3

NN1CCC(CO)CC1=O:

ion formed,atom,proton affinity (kcal/mol)
NN1CCC(CO)CC1=[OH+],O,219.9
[NH3+]N1CCC(CO)CC1=O,N,218.4

C#Cc1cc(N(C)C)nc([N+](=O)[O-])c1:

ion formed,atom,proton affinity (kcal/mol)
C#Cc1cc(N(C)C)[nH+]c([N+](=O)[O-])c1,N,221.4
C#Cc1cc([N+](=O)[O-])nc([NH+](C)C)c1,N,211.6

CSc1cnccn1:

ion formed,atom,proton affinity (kcal/mol)
CSc1c[nH+]ccn1,N,214.6
CSc1cncc[nH+]1,N,213.0
C[SH+]c1cnccn1,S,192.4

Cc1cc(CN)oc1C(C)(C)C:

ion formed,atom,proton affinity (kcal/mol)
Cc1cc(C[NH3+])oc1C(C)(C)C,N,222.1